# Geometry and vibrations (computed, gas phase, Å, at the energy minimum)

## C=C[C@H](N/C=C\N(C)C)C(=O)O, C8H14N2O2

26
C8H14N2O2
H 3.375 -0.039 2.275
H 2.874 1.609 1.607
C -2.764 -0.879 -0.608
O 1.637 0.447 -3.142
H 2.577 -1.121 0.239
H -2.928 -1.940 -0.791
H -2.377 -0.423 -1.516
H -2.088 1.247 1.332
H 1.976 1.774 -0.598
N -1.792 -0.722 0.471
C -2.272 -1.342 1.696
H -3.204 -0.882 2.053
H 0.756 0.596 -2.751
C -0.406 1.186 0.064
C 2.497 -0.047 0.363
C 1.834 0.701 -0.753
H 0.161 -0.522 -0.735
O 3.649 0.151 -2.233
C 2.482 0.390 -2.106
C 2.935 0.536 1.475
H -3.729 -0.413 -0.368
H -0.150 2.228 0.196
N 0.387 0.465 -0.842
C -1.458 0.645 0.682
H -2.457 -2.400 1.519
H -1.516 -1.245 2.472

Harmonic vibrations (cm^-1): 18, 36, 51, 68, 83, 108, 198, 223, 242, 247, 290, 328, 352, 373, 409, 420, 494, 572, 586, 658, 728, 730, 764, 789, 881, 894, 917, 940, 946, 998, 1005, 1048, 1068, 1123, 1129, 1143, 1172, 1199, 1214, 1238, 1253, 1287, 1316, 1324, 1329, 1402, 1416, 1442, 1458, 1465, 1489, 1493, 1503, 1508, 1521, 1695, 1721, 1846, 2962, 2971, 3050, 3081, 3086, 3120, 3128, 3136, 3146, 3163, 3204, 3242, 3452, 3578
Zero-point energy: 137.9 kcal/mol
Entropy at 298.15 K (vibrations below 60 cm^-1 counted as 60): 487.1 J/(mol K)
Rotational constants (GHz): 1.458, 0.495, 0.414

## C=C[C@H](N/C=C/N(C)C)[C@H]1CO1, C9H16N2O

28
C9H16N2O
N 0.795 1.147 -0.046
H 3.596 2.348 2.478
H -2.221 -2.570 -0.731
C -1.941 -0.134 -2.999
C -1.063 -0.282 -0.761
H 0.870 2.156 -0.066
H 1.405 1.424 3.264
H -2.065 0.945 -2.927
H -1.116 -0.792 0.190
H -1.234 -2.637 -2.202
C 0.685 0.699 1.323
N -2.021 -0.728 -1.686
H -0.982 -0.342 -3.498
C -2.118 -2.175 -1.741
C -0.152 0.681 -0.977
H -0.075 1.169 -1.938
H 3.162 1.895 0.745
C 1.549 1.584 2.202
C 1.164 -0.717 1.491
H -2.999 -2.458 -2.314
H -2.744 -0.533 -3.616
C 0.597 -1.600 2.310
C 2.831 2.115 1.750
H 1.008 -2.591 2.442
O 1.664 2.954 1.823
H 2.054 -0.973 0.927
H -0.350 0.769 1.691
H -0.299 -1.355 2.867

Harmonic vibrations (cm^-1): 47, 56, 79, 105, 109, 151, 201, 214, 234, 254, 263, 305, 333, 396, 428, 443, 465, 512, 581, 644, 684, 752, 815, 836, 874, 903, 905, 934, 941, 995, 1018, 1026, 1079, 1085, 1114, 1124, 1136, 1159, 1168, 1180, 1185, 1214, 1261, 1283, 1304, 1323, 1347, 1355, 1364, 1383, 1438, 1444, 1456, 1471, 1491, 1499, 1504, 1512, 1525, 1529, 1689, 1720, 2944, 2947, 2963, 3077, 3078, 3123, 3123, 3128, 3139, 3147, 3163, 3198, 3202, 3222, 3235, 3530
Zero-point energy: 153.1 kcal/mol
Entropy at 298.15 K (vibrations below 60 cm^-1 counted as 60): 478.5 J/(mol K)
Rotational constants (GHz): 1.714, 0.459, 0.382

## C=C[C@H](N/C=C/N(C)C)[C@@H]1CO1, C9H16N2O

28
C9H16N2O
H 3.569 -2.098 -1.490
C -1.715 0.467 0.101
H -3.853 0.263 1.871
H 0.990 -2.216 0.108
H -3.446 0.132 -1.215
H 3.088 -3.138 -0.137
C 1.383 -1.215 -0.035
H 4.548 -2.153 -0.008
C 3.531 -2.178 -0.396
N 2.757 -1.109 0.210
H -1.545 0.390 1.184
H -1.153 3.905 0.165
H 2.831 0.937 0.587
O -3.489 -1.233 0.403
H -5.175 0.045 0.613
H 0.907 0.786 -0.559
H 4.383 0.174 0.222
C -1.256 2.888 0.513
N -0.821 -0.411 -0.654
C -4.127 -0.037 0.868
C 3.326 0.195 -0.037
H -1.647 2.083 -1.388
C -1.534 1.892 -0.326
H -1.122 2.705 1.571
H -1.091 -1.373 -0.491
C 0.556 -0.224 -0.404
H 3.227 0.503 -1.088
C -3.122 0.019 -0.186

Harmonic vibrations (cm^-1): 34, 45, 60, 73, 99, 147, 175, 217, 248, 256, 273, 304, 331, 378, 410, 427, 456, 491, 538, 608, 686, 797, 821, 851, 874, 887, 927, 940, 949, 976, 1023, 1073, 1080, 1101, 1104, 1126, 1152, 1158, 1172, 1180, 1195, 1205, 1255, 1286, 1292, 1313, 1327, 1336, 1352, 1364, 1444, 1454, 1456, 1470, 1491, 1497, 1503, 1513, 1527, 1536, 1694, 1717, 2953, 2966, 2971, 3080, 3080, 3116, 3125, 3128, 3139, 3143, 3150, 3156, 3204, 3212, 3238, 3522
Zero-point energy: 152.8 kcal/mol
Entropy at 298.15 K (vibrations below 60 cm^-1 counted as 60): 487.6 J/(mol K)
Rotational constants (GHz): 1.644, 0.408, 0.343